Conformers of O=S(=O)(c1cc(/N=N/c2ccnnn2)c[nH]1)c1ncns1 (calculated, gas phase, atoms numbered as in the SMILES, hydrogens last, ±0.1 kcal/mol)

conformer  shape                                                                      ΔE (kcal/mol)
1          O1-S2-C4-C5 160°; C5-C6-N7-N8 1°; N7-N8-C9-C10 22°; O1-S2-C17-N18 52°      0.00
2          O1-S2-C4-C5 159°; C5-C6-N7-N8 0°; N7-N8-C9-C10 11°; O1-S2-C17-N18 52°      0.01
3          O1-S2-C4-C5 22°; C5-C6-N7-N8 179°; N7-N8-C9-C10 9°; O1-S2-C17-N18 -175°    0.57
4          O1-S2-C4-C5 -159°; C5-C6-N7-N8 -1°; N7-N8-C9-C10 145°; O1-S2-C17-N18 -53°  1.10